Electron affinities of radicals, calculated (gas phase, 298.15 K, ±0.6 kcal/mol)

radical: anion, electron affinity (kcal/mol)
[C]#CC1CCC(C2CC2)CC1: [C-]#CC1CCC(C2CC2)CC1, 68.3
CC(=O)[N]C(N)C(=O)OCC(F)(F)F: CC(=O)[N-]C(N)C(=O)OCC(F)(F)F, 77.7
CC(=O)N[C](N)C(=O)OCC(F)(F)F: CC(=O)N[C-](N)C(=O)OCC(F)(F)F, 36.4
CC(=O)NC([NH])C(=O)OCC(F)(F)F: CC(=O)NC([NH-])C(=O)OCC(F)(F)F, 47.8
CN(CCNc1cccnc1)c1nccnc1[N]O: CN(CCNc1cccnc1)c1nccnc1[N-]O, 52.9
CN(CCNc1cccnc1)c1nccnc1N[O]: CN(CCNc1cccnc1)c1nccnc1N[O-], 39.9